## Vibrations, calculated (isolated molecules, harmonic)

### C=C/C=C(/C(=O)C#N)C(C)C, C9H11NO

Harmonic vibrations (cm^-1): 36, 68, 114, 118, 167, 178, 219, 220, 236, 248, 283, 309, 376, 420, 441, 527, 548, 630, 680, 732, 767, 880, 934, 941, 943, 962, 979, 994, 1016, 1134, 1142, 1181, 1208, 1289, 1324, 1345, 1377, 1401, 1404, 1422, 1464, 1494, 1508, 1510, 1526, 1625, 1673, 1710, 2266, 3041, 3043, 3074, 3112, 3115, 3139, 3143, 3151, 3152, 3196, 3250
Zero-point energy: 112.1 kcal/mol
Entropy at 298.15 K (vibrations below 60 cm^-1 counted as 60): 452.8 J/(mol K)
Rotational constants (GHz): 1.092, 0.994, 0.586

### C=C/C=C(\C(=O)C#N)C(C)C, C9H11NO

Harmonic vibrations (cm^-1): 14, 72, 105, 146, 157, 168, 227, 239, 258, 293, 302, 338, 371, 404, 440, 493, 567, 621, 665, 754, 784, 870, 933, 940, 959, 968, 978, 1001, 1022, 1112, 1150, 1179, 1210, 1270, 1338, 1342, 1360, 1400, 1415, 1423, 1462, 1494, 1502, 1517, 1521, 1623, 1670, 1687, 2268, 3033, 3035, 3058, 3106, 3112, 3120, 3130, 3148, 3159, 3235, 3254
Zero-point energy: 112.1 kcal/mol
Entropy at 298.15 K (vibrations below 60 cm^-1 counted as 60): 448.7 J/(mol K)
Rotational constants (GHz): 1.239, 0.941, 0.579

### C=C/C=C(/C(=O)C#N)C(F)(F)F, C7H4F3NO

Harmonic vibrations (cm^-1): 27, 65, 107, 115, 167, 187, 198, 251, 278, 315, 353, 407, 429, 478, 547, 593, 620, 671, 692, 768, 794, 906, 960, 982, 989, 1026, 1185, 1206, 1209, 1218, 1308, 1339, 1425, 1476, 1636, 1686, 1732, 2270, 3148, 3153, 3244, 3261
Zero-point energy: 62.1 kcal/mol
Entropy at 298.15 K (vibrations below 60 cm^-1 counted as 60): 443.8 J/(mol K)
Rotational constants (GHz): 0.979, 0.914, 0.515

### C=C/C=C(/C(=O)C(=C)C)c1ccc(C)cc1, C15H16O

Harmonic vibrations (cm^-1): 16, 25, 45, 63, 67, 89, 116, 164, 173, 184, 208, 255, 290, 306, 336, 353, 366, 400, 415, 439, 490, 525, 594, 628, 650, 677, 689, 714, 734, 807, 815, 842, 854, 871, 931, 946, 958, 961, 970, 973, 988, 1009, 1022, 1031, 1042, 1064, 1072, 1131, 1140, 1182, 1206, 1242, 1250, 1306, 1320, 1340, 1342, 1395, 1414, 1417, 1433, 1444, 1457, 1481, 1496, 1498, 1500, 1552, 1606, 1626, 1662, 1676, 1678, 1702, 3039, 3047, 3105, 3117, 3127, 3139, 3146, 3150, 3161, 3167, 3173, 3184, 3185, 3224, 3243, 3244
Zero-point energy: 166.0 kcal/mol
Entropy at 298.15 K (vibrations below 60 cm^-1 counted as 60): 544.2 J/(mol K)
Rotational constants (GHz): 0.771, 0.331, 0.261